**Geometry and vibrations of COC[C@@]12CCN[C@H]1CSCC2, C9H17NOS, calculated (gas phase, Å, at the energy minimum)**

Vibrational wavenumbers, cm⁻¹: 56, 83, 102, 128, 163, 201, 236, 260, 288, 320, 326, 385, 398, 444, 492, 532, 599, 621, 677, 761, 778, 800, 847, 860, 931, 937, 950, 980, 1004, 1011, 1020, 1055, 1083, 1127, 1132, 1154, 1164, 1175, 1178, 1189, 1206, 1227, 1234, 1258, 1268, 1284, 1290, 1320, 1334, 1359, 1376, 1391, 1401, 1428, 1445, 1477, 1479, 1484, 1491, 1499, 1503, 1515, 1532, 1543, 2944, 2991, 3001, 3034, 3037, 3037, 3047, 3051, 3060, 3062, 3071, 3092, 3110, 3114, 3123, 3137, 3553
Zero-point energy: 161.9 kcal/mol
Entropy at 298.15 K (vibrations below 60 cm^-1 counted as 60): 449.9 J/(mol K)
Rotational constants (GHz): 1.016, 0.733, 0.533

29
COC[C@@]12CCN[C@H]1CSCC2
H -1.3468 2.9055 -0.4893
H -0.5224 0.9665 2.3830
H 0.6638 -0.7492 -1.3680
C -1.8247 0.2797 -1.5162
C 0.9616 -0.2098 -0.4625
H -0.0467 -1.8490 1.5011
H 1.3906 0.7460 -0.7812
H 3.5494 -0.2350 -0.8186
S -2.6095 -1.3244 -1.1939
C -1.3388 -2.1397 -0.1856
H -1.8365 -3.0286 0.2003
H -2.6156 0.9001 -1.9384
H -1.6257 -1.0690 1.6568
C -0.8100 -1.2852 0.9631
C -1.3107 0.8676 -0.2190
H -0.3123 3.1367 1.5199
H 2.8313 -1.7247 -1.4680
H -2.1621 0.8988 0.4778
C 0.1972 1.0127 1.5640
C 0.1349 2.3859 0.8663
H 1.1834 0.7858 1.9627
H -0.5239 -2.4773 -0.8247
O 1.9263 -0.9712 0.2370
N -0.6664 2.1706 -0.3616
H 1.1296 2.7393 0.5936
C -0.2264 0.0318 0.4671
C 3.0754 -1.1837 -0.5481
H 3.7689 -1.7763 0.0416
H -1.0340 0.1963 -2.2594